## Enthalpies of isomers (computed, isolated molecules, 298.15 K)

### C18H28N4O (±0.3 kcal/mol)

isomer: ΔH relative to the lowest isomer listed (kcal/mol)
CNc1ccc(NC(=O)N[C@H]2CNC[C@H]3CCCC[C@@H]3C2)cc1: 0.0
CNc1ccc(NC(=O)N[C@H]2CNC[C@@H]3CCCC[C@H]3C2)cc1: 0.7
CNc1ccc(NC(=O)N[C@H]2CNC[C@@H]3CCCC[C@@H]3C2)cc1: 4.1
CNc1ccc(NC(=O)N[C@H]2CNC[C@H]3CCCC[C@H]3C2)cc1: 4.6

### C11H15F3O (±0.7 kcal/mol)

C=C[C@H]1C[C@H]2CCO[C@H]2C[C@@H]1C(F)(F)F: 0.0
CC(C)(C)[C@@H]1C=C[C@@H](OC(F)(F)F)C=C1: 4.3
CC(C)(C)/C=C/C=C/C=C\OC(F)(F)F: 16.8
C=C[C@H](C[C@@H](C=C)C(=C)C)OC(F)(F)F: 27.5
C=CC[C@H](C=C)C[C@H](C=C)OC(F)(F)F: 30.6
C=C[C@H](OC/C=C/C(F)(F)F)C1CCC1: 43.0

### C4H7ClN2O2 (±0.19 kcal/mol)

C/N=C(/CCCl)[N+](=O)[O-]: 0.0
C/N=C(\CCCl)[N+](=O)[O-]: 1.2

### C13H15NO (±0.2 kcal/mol)

CC(=O)N/C=C/c1cccc(C2CC2)c1: 0.0
CC(=O)N/C=C\c1cccc(C2CC2)c1: 0.1

### C9H12ClN (±0.2 kcal/mol)

CN[C@H]1C[C@H](C#CCl)[C@@H]2C[C@@H]21: 0.0
CN[C@H]1C[C@@H](C#CCl)[C@H]2C[C@H]21: 0.2
CN[C@H]1C[C@H](C#CCl)[C@H]2C[C@H]21: 0.5

### C10H14FNO2Si (±0.7 kcal/mol)

C[Si](C)(C)N(C(=O)O)c1ccc(F)cc1: 0.0
C[Si](C)(CC=O)c1cccc(NO)c1F: 78.1

### C5H5F2N3O2S (±0.6 kcal/mol)

NCc1nc(C(F)F)sc1[N+](=O)[O-]: 0.0
O/N=C\c1sncc1N(O)C(F)F: 5.6

### C8H10O2 (±0.2 kcal/mol)

CC#C/C=C\[C@H](C=O)OC: 0.0
CC#C/C=C/[C@H](C=O)OC: 0.2